Calculated electron affinities of radicals (gas phase, 298.15 K, ±2 kJ/mol):

| radical | anion | electron affinity (kJ/mol) |
| --- | --- | --- |
| CCc1cncc([NH])c1 | CCc1cncc([NH-])c1 | 179 |